**Isomers of C7H12N2O3 (computed, isolated molecules, 298.15 K, ±0.9 kJ/mol)**

isomer: relative enthalpy (kJ/mol)
- CC(=O)[C@H]1CCC[C@@H]([N+](=O)[O-])N1: 11.7
- CC(=O)[C@H]1CCC[C@H]([N+](=O)[O-])N1: 0.0